# Enthalpies of isomers (calculated, isolated molecules, 298.15 K)

## C7H12O3 (±0.8 kJ/mol)

| isomer | relative enthalpy (kJ/mol) |
| --- | --- |
| C=C[C@@H](O)OC/C=C/CO | 0 |
| C=C[C@@H](O)OC/C=C\CO | 2 |

## C11H21BN4O4 (±1.3 kJ/mol)

| isomer | relative enthalpy (kJ/mol) |
| --- | --- |
| C=COB(O)[C@@H]1C[C@@H]2COCO[C@@H]2[C@H]2N[C@H](NN)N[C@H]21 | 0 |
| C=COB(O)[C@@H]1C[C@@H]2COCO[C@H]2[C@@H]2N[C@@H](NN)N[C@@H]21 | 9 |
| C=COB(O)[C@@H]1C[C@@H]2COCO[C@@H]2[C@H]2N[C@@H](NN)N[C@@H]21 | 15 |
| C=COB(O)[C@@H]1C[C@@H]2COCO[C@H]2[C@@H]2N[C@H](NN)N[C@@H]21 | 17 |

## C9H11N3O4S2 (±1.2 kJ/mol)

| isomer | relative enthalpy (kJ/mol) |
| --- | --- |
| O=S(=O)(Nc1ccnc(O)c1)[C@@]12CSCN[C@@H]1O2 | 0 |
| O=S(=O)(Nc1ccnc(O)c1)[C@@]12CSCN[C@H]1O2 | 164 |

## C4H10O2S3 (±1.7 kJ/mol)

| isomer | relative enthalpy (kJ/mol) |
| --- | --- |
| CCSSCS(C)(=O)=O | 0 |
| CSCSCS(C)(=O)=O | 24 |